Enthalpies of homolysis, computed (gas phase, 298.15 K, machine-learned potential, ±0.02 eV):

C1CNCCC(CCN2CCC3CCCNC32)C1:

bond: radicals formed, enthalpy of homolysis (eV)
C-C: [CH]1CCCNCC1 + [CH2]CN1CCC2CCCNC21, 3.660
C-C: [CH2]C1CCCNCC1 + [CH2]N1CCC2CCCNC21, 3.426
C-N: [CH2]CC1CCCNCC1 + C1CNC2[N]CCC2C1, 3.348
C-H: [CH]1CNCCC(CCN2CCC3CCCNC32)C1 + hydrogen atom ([H]), 4.226
C-H: [CH]1CCC(CCN2CCC3CCCNC32)CCN1 + hydrogen atom ([H]), 3.984
N-H: C1C[N]CCC(CCN2CCC3CCCNC32)C1 + hydrogen atom ([H]), 4.006
C-H: [CH]1CC(CCN2CCC3CCCNC32)CCCN1 + hydrogen atom ([H]), 3.974
C-H: [CH]1CNCCCC1CCN1CCC2CCCNC21 + hydrogen atom ([H]), 4.236
C-H: C1CNCC[C](CCN2CCC3CCCNC32)C1 + hydrogen atom ([H]), 4.131
C-H: [CH](CN1CCC2CCCNC21)C1CCCNCC1 + hydrogen atom ([H]), 4.340
C-H: [CH](CC1CCCNCC1)N1CCC2CCCNC21 + hydrogen atom ([H]), 4.000
C-H: [CH]1CC2CCCNC2N1CCC1CCCNCC1 + hydrogen atom ([H]), 3.926
C-H: [CH]1CN(CCC2CCCNCC2)C2NCCCC12 + hydrogen atom ([H]), 4.227
C-H: C1CNC2[C](C1)CCN2CCC1CCCNCC1 + hydrogen atom ([H]), 4.181
C-H: [CH]1CCNC2C1CCN2CCC1CCCNCC1 + hydrogen atom ([H]), 4.214
C-H: [CH]1CNC2C(C1)CCN2CCC1CCCNCC1 + hydrogen atom ([H]), 4.368
C-H: [CH]1CCC2CCN(CCC3CCCNCC3)C2N1 + hydrogen atom ([H]), 4.034
N-H: C1CNCCC(CCN2CCC3CCC[N]C32)C1 + hydrogen atom ([H]), 4.171
C-H: C1CNCCC(CCN2CCC3CCCN[C]32)C1 + hydrogen atom ([H]), 3.937
C-H: [CH]1CCNCCC1CCN1CCC2CCCNC21 + hydrogen atom ([H]), 4.255

C1CNCCC2COCC2C1:

C-H: [CH]1CNCCC2COCC2C1 + hydrogen atom ([H]), 4.227
C-H: [CH]1CCC2COCC2CCN1 + hydrogen atom ([H]), 3.876
N-H: C1C[N]CCC2COCC2C1 + hydrogen atom ([H]), 4.003
C-H: [CH]1CC2COCC2CCCN1 + hydrogen atom ([H]), 4.075
C-H: [CH]1CNCCCC2COCC12 + hydrogen atom ([H]), 4.338
C-H: C1CNCC[C]2COCC2C1 + hydrogen atom ([H]), 4.150
C-H: [CH]1OCC2CCCNCCC12 + hydrogen atom ([H]), 4.094
C-H: [CH]1OCC2CCNCCCC12 + hydrogen atom ([H]), 4.106
C-H: C1CNCCC2COC[C]2C1 + hydrogen atom ([H]), 4.187
C-H: [CH]1CCNCCC2COCC12 + hydrogen atom ([H]), 4.246

C1CNCCC2CSCC2C1:

C-H: [CH]1CNCCC2CSCC2C1 + hydrogen atom ([H]), 4.115
C-H: [CH]1CCC2CSCC2CCN1 + hydrogen atom ([H]), 4.018
N-H: C1C[N]CCC2CSCC2C1 + hydrogen atom ([H]), 4.034
C-H: [CH]1CC2CSCC2CCCN1 + hydrogen atom ([H]), 3.904
C-H: [CH]1CNCCCC2CSCC12 + hydrogen atom ([H]), 4.114
C-H: C1CNCC[C]2CSCC2C1 + hydrogen atom ([H]), 4.129
C-H: [CH]1SCC2CCCNCCC12 + hydrogen atom ([H]), 3.943
C-H: [CH]1SCC2CCNCCCC12 + hydrogen atom ([H]), 3.964
C-H: C1CNCCC2CSC[C]2C1 + hydrogen atom ([H]), 4.195
C-H: [CH]1CCNCCC2CSCC12 + hydrogen atom ([H]), 4.134

C1CNCCC2NCSCC2C1:

C-H: [CH]1CNCCC2NCSCC2C1 + hydrogen atom ([H]), 4.097
C-H: [CH]1CCC2CSCNC2CCN1 + hydrogen atom ([H]), 4.026
N-H: C1C[N]CCC2NCSCC2C1 + hydrogen atom ([H]), 3.967
C-H: [CH]1CC2NCSCC2CCCN1 + hydrogen atom ([H]), 3.786
C-H: [CH]1CNCCCC2CSCNC12 + hydrogen atom ([H]), 3.993
C-H: C1CNCC[C]2NCSCC2C1 + hydrogen atom ([H]), 3.951
N-H: C1CNCCC2[N]CSCC2C1 + hydrogen atom ([H]), 4.040
C-H: [CH]1NC2CCNCCCC2CS1 + hydrogen atom ([H]), 3.808
C-H: [CH]1SCNC2CCNCCCC12 + hydrogen atom ([H]), 3.991
C-H: C1CNCCC2NCSC[C]2C1 + hydrogen atom ([H]), 4.080
C-H: [CH]1CCNCCC2NCSCC12 + hydrogen atom ([H]), 4.035

C1CNCCC2SCCC2C1:

C-H: [CH]1CNCCC2SCCC2C1 + hydrogen atom ([H]), 4.147
C-H: [CH]1CCC2CCSC2CCN1 + hydrogen atom ([H]), 3.882
N-H: C1C[N]CCC2SCCC2C1 + hydrogen atom ([H]), 4.009
C-H: [CH]1CC2SCCC2CCCN1 + hydrogen atom ([H]), 4.033
C-H: [CH]1CNCCCC2CCSC12 + hydrogen atom ([H]), 4.110
C-H: C1CNCC[C]2SCCC2C1 + hydrogen atom ([H]), 3.929
C-H: [CH]1CC2CCCNCCC2S1 + hydrogen atom ([H]), 3.963
C-H: [CH]1CSC2CCNCCCC12 + hydrogen atom ([H]), 4.290
C-H: C1CNCCC2SCC[C]2C1 + hydrogen atom ([H]), 4.077
C-H: [CH]1CCNCCC2SCCC12 + hydrogen atom ([H]), 4.221

C1CNCCCOC1:

C-H: [CH]1CNCCCOC1 + hydrogen atom ([H]), 4.223
C-H: [CH]1CCOCCCN1 + hydrogen atom ([H]), 3.834
N-H: C1C[N]CCCOC1 + hydrogen atom ([H]), 4.046
C-H: [CH]1CCNCCCO1 + hydrogen atom ([H]), 4.046

C1CNCCCSC1:

C-H: [CH]1CNCCCSC1 + hydrogen atom ([H]), 4.136
C-H: [CH]1CCSCCCN1 + hydrogen atom ([H]), 3.886
N-H: C1C[N]CCCSC1 + hydrogen atom ([H]), 4.074
C-H: [CH]1CCNCCCS1 + hydrogen atom ([H]), 4.155

C1CNCCOC1:

C-H: [CH]1CNCCOC1 + hydrogen atom ([H]), 4.215
C-H: [CH]1CCOCCN1 + hydrogen atom ([H]), 3.915
N-H: C1C[N]CCOC1 + hydrogen atom ([H]), 4.121
C-H: [CH]1COCCCN1 + hydrogen atom ([H]), 3.888
C-H: [CH]1CNCCCO1 + hydrogen atom ([H]), 4.230
C-H: [CH]1CCNCCO1 + hydrogen atom ([H]), 4.064